## Electron affinities of radicals (calculated, gas phase, 298.15 K, from a machine-learned potential, ±1.8 kJ/mol)

radical: anion; electron affinity (kJ/mol)
- BrC1=C[N]C=C1: Brc1cc[n-]c1; 248
- BrCC1=N[N]C=N1: BrCc1nc[n-]n1; 356
- BrCC1=NN=N[N]1: BrCc1nnn[n-]1; 417